# Proton affinities (computed, isolated molecules, 298.15 K, from a machine-learned potential, ±0.7 kcal/mol)

## C[Si](C)(C)c1cc(NO)c(NC(=O)c2ccccc2)o1

ion formed: atom; proton affinity (kcal/mol)
C[Si](C)(C)c1cc([NH2+]O)c(NC(=O)c2ccccc2)o1: N; 229.3

## O=C(O)c1cc(C(F)(F)F)cc(C2CC2)n1

O=C(O)c1cc(C(F)(F)F)cc(C2CC2)[nH+]1: N; 217.3
OC(=[OH+])c1cc(C(F)(F)F)cc(C2CC2)n1: O; 199.9